Computed effects of one substituent (gas phase, 298.15 K, ±0.4 kcal/mol):

Bond dissociation enthalpy:

substituent: molecule | product | bond dissociation enthalpy (kcal/mol)
ethynyl: C#CCSCO | C#C[CH]SCO + [H] | 82.7
hydroxymethyl: OCCSCO | OC[CH]SCO + [H] | 93.5
carboxy: O=C(O)CSCO | O=C(O)[CH]SCO + [H] | 83.2
cyano: N#CCSCO | N#C[CH]SCO + [H] | 87.3
formyl: O=CCSCO | O=C[CH]SCO + [H] | 79.8
acetyl: CC(=O)CSCO | CC(=O)[CH]SCO + [H] | 82.1
ethyl: CCCSCO | CC[CH]SCO + [H] | 94.2
aminomethyl: NCCSCO | NC[CH]SCO + [H] | 93.4
phenyl: OCSCc1ccccc1 | OCS[CH]c1ccccc1 + [H] | 85.2
bromo: OCSCBr | OCS[CH]Br + [H] | 93.9
acetoxy: CC(=O)OCSCO | CC(=O)O[CH]SCO + [H] | 97.2
isopropyl: CC(C)CSCO | CC(C)[CH]SCO + [H] | 94.4
fluoro: OCSCF | OCS[CH]F + [H] | 96.4
chloro: OCSCCl | OCS[CH]Cl + [H] | 93.5
methylsulfonyl: CS(=O)(=O)CSCO | CS(=O)(=O)[CH]SCO + [H] | 93.7
nitro: O=[N+]([O-])CSCO | O=[N+]([O-])[CH]SCO + [H] | 89.3
vinyl: C=CCSCO | C=C[CH]SCO + [H] | 86.5
methyl: CCSCO | C[CH]SCO + [H] | 93.7
amino: NCSCO | N[CH]SCO + [H] | 90.2
carbamoyl: NC(=O)CSCO | NC(=O)[CH]SCO + [H] | 85.7
hydroxy: OCSCO | O[CH]SCO + [H] | 91.2
benzyl: OCSCCc1ccccc1 | OCS[CH]Cc1ccccc1 + [H] | 94.9
methylthio: CSCSCO | CS[CH]SCO + [H] | 91.7
H: CSCO | [CH2]SCO + [H] | 94.8
mercapto: OCSCS | OCS[CH]S + [H] | 89.3
methoxy: COCSCO | CO[CH]SCO + [H] | 93.5
propynyl: CC#CCSCO | CC#C[CH]SCO + [H] | 84.7
cyclopropyl: OCSCC1CC1 | OCS[CH]C1CC1 + [H] | 93.2
dimethylamino: CN(C)CSCO | CN(C)[CH]SCO + [H] | 92.1
dihydroxyboryl: OCSCB(O)O | OCS[CH]B(O)O + [H] | 87.5
tert-butyl: CC(C)(C)CSCO | CC(C)(C)[CH]SCO + [H] | 94.3
trifluoromethyl: OCSCC(F)(F)F | OCS[CH]C(F)(F)F + [H] | 95.7
acetamido: CC(=O)NCSCO | CC(=O)N[CH]SCO + [H] | 92.4
methoxycarbonyl: COC(=O)CSCO | COC(=O)[CH]SCO + [H] | 84.8

Deprotonation enthalpy:

substituent: molecule | product | deprotonation enthalpy (kcal/mol)
methylthio: CSCC(N)(C#N)C(C)=O | CSCC([NH-])(C#N)C(C)=O | 364.3
ethynyl: C#CCC(N)(C#N)C(C)=O | C#CCC([NH-])(C#N)C(C)=O | 362.4
methoxymethyl: COCCC(N)(C#N)C(C)=O | COCCC([NH-])(C#N)C(C)=O | 365.8
H: CC(=O)C(C)(N)C#N | CC(=O)C(C)([NH-])C#N | 366.1
2-furyl: CC(=O)C(N)(C#N)Cc1ccco1 | CC(=O)C([NH-])(C#N)Cc1ccco1 | 363.1
benzyl: CC(=O)C(N)(C#N)CCc1ccccc1 | CC(=O)C([NH-])(C#N)CCc1ccccc1 | 363.8

Exchange of bromine for amino with N:

substituent: molecule | product | reaction enthalpy (kcal/mol)
methyl: CC(Br)CCN | CC(N)CCN + Br | 5.9
cyclobutyl: NCCC(Br)C1CCC1 | NCCC(N)C1CCC1 + Br | 7.1
carboxy: NCCC(Br)C(=O)O | NCCC(N)C(=O)O + Br | 0.6
methoxymethyl: COCC(Br)CCN | COCC(N)CCN + Br | 4.4
H: NCCCBr | NCCCN + Br | 6.1
acetamido: CC(=O)NC(Br)CCN | CC(=O)NC(N)CCN + Br | 3.0
propynyl: CC#CC(Br)CCN | CC#CC(N)CCN + Br | 4.3
methoxy: COC(Br)CCN | COC(N)CCN + Br | 3.5
methoxycarbonyl: COC(=O)C(Br)CCN | COC(=O)C(N)CCN + Br | 2.4